Proton affinities (computed, isolated molecules, 298.15 K, from a machine-learned potential, ±0.02 eV)

CCC1CCCN1C(=O)C1CCCC1

ion formed	atom	proton affinity (eV)
CCC1CCCN1C(=[OH+])C1CCCC1	O	9.852

CCC1CCCNC1

ion formed	atom	proton affinity (eV)
CCC1CCC[NH2+]C1	N	9.943

CCC1CCCOC1

ion formed	atom	proton affinity (eV)
CCC1CCC[OH+]C1	O	8.644

CCC1CCCS1

ion formed	atom	proton affinity (eV)
CCC1CCC[SH+]1	S	8.951

CCC1CCCSC1

ion formed	atom	proton affinity (eV)
CCC1CCC[SH+]C1	S	8.959

CCC1CCOCN1

ion formed	atom	proton affinity (eV)
CCC1CCOC[NH2+]1	N	9.700

CCC1CNCC(CO)C1

ion formed	atom	proton affinity (eV)
CCC1C[NH2+]CC(CO)C1	N	10.271

CCC1CNCC2(C(C)=O)CCC2(SC)C1

ion formed	atom	proton affinity (eV)
CCC1C[NH2+]CC2(C(C)=O)CCC2(SC)C1	N	10.257